Bond lengths and angles, computed (isolated molecules, atoms numbered as in the SMILES, hydrogens last)

CC(C)(C)c1nc2cncnc2[nH]1:

bond: length (Å)
- C1-C2: 1.524
- C2-C3: 1.532
- C2-C4: 1.532
- C2-C5: 1.502
- C5:N6: 1.308
- N6:C7: 1.386
- C7:C8: 1.385
- C8:N9: 1.337
- N9:C10: 1.340
- C10:N11: 1.337
- N11:C12: 1.324
- C12:N13: 1.367
- N13:C5: 1.382
- C12:C7: 1.401
- C1-H14: 1.088
- C1-H15: 1.088
- C1-H16: 1.090
- C3-H17: 1.090
- C3-H18: 1.090
- C3-H19: 1.091
- C4-H20: 1.091
- C4-H21: 1.090
- C4-H22: 1.089
- C8-H23: 1.082
- C10-H24: 1.081
- N13-H25: 1.004

angle: value (degrees)
- C1-C2-C3: 109.7
- C1-C2-C4: 109.7
- C1-C2-C5: 109.3
- C3-C2-C4: 109.8
- C3-C2-C5: 109.2
- C4-C2-C5: 109.3
- C2-C5-N6: 125.8
- C2-C5-N13: 121.4
- N6-C5-N13: 112.8
- C5-N6-C7: 104.7
- N6-C7-C8: 133.5
- N6-C7-C12: 110.6
- C8-C7-C12: 115.9
- C7-C8-N9: 119.8

CS[C@H]1CC[C@](N)(NS(=O)(=O)c2ncn[nH]2)CCN1:

bond: length (Å)
- C1-S2: 1.798
- S2-C3: 1.822
- C3-C4: 1.533
- C4-C5: 1.526
- C5-C6: 1.534
- C6-N7: 1.455
- C6-N8: 1.491
- N8-S9: 1.601
- S9=O10: 1.429
- S9=O11: 1.422
- S9-C12: 1.765
- C12:N13: 1.317
- N13:C14: 1.359
- C14:N15: 1.324
- N15:N16: 1.344
- C6-C17: 1.530
- C17-C18: 1.527
- C18-N19: 1.455
- N19-C3: 1.447
- N16:C12: 1.341
- C1-H20: 1.087
- C1-H21: 1.087
- C1-H22: 1.088
- C3-H23: 1.091
- C4-H24: 1.093
- C4-H25: 1.090
- C5-H26: 1.091
- C5-H27: 1.091
- N7-H28: 1.010
- N7-H29: 1.012
- N8-H30: 1.009
- C14-H31: 1.075
- N16-H32: 1.006
- C17-H33: 1.090
- C17-H34: 1.093
- C18-H35: 1.093
- C18-H36: 1.091
- N19-H37: 1.011

angle: value (degrees)
- C1-S2-C3: 99.3
- S2-C3-C4: 105.7
- S2-C3-N19: 111.2
- C4-C3-N19: 116.6
- C3-C4-C5: 114.2
- C4-C5-C6: 114.4
- C5-C6-N7: 112.9
- C5-C6-N8: 108.5
- C5-C6-C17: 115.0
- N7-C6-N8: 102.2
- N7-C6-C17: 108.4
- N8-C6-C17: 109.1
- C6-N8-S9: 128.7
- N8-S9-O10: 107.5

CS[C@H]1CC[C@@](N)(NS(=O)(=O)c2ncn[nH]2)CCN1:

bond: length (Å)
- C1-S2: 1.799
- S2-C3: 1.840
- C3-C4: 1.549
- C4-C5: 1.525
- C5-C6: 1.536
- C6-N7: 1.439
- C6-N8: 1.510
- N8-S9: 1.602
- S9=O10: 1.430
- S9=O11: 1.420
- S9-C12: 1.765
- C12:N13: 1.316
- N13:C14: 1.360
- C14:N15: 1.324
- N15:N16: 1.347
- C6-C17: 1.530
- C17-C18: 1.521
- C18-N19: 1.458
- N19-C3: 1.439
- N16:C12: 1.340
- C1-H20: 1.089
- C1-H21: 1.089
- C1-H22: 1.087
- C3-H23: 1.090
- C4-H24: 1.089
- C4-H25: 1.094
- C5-H26: 1.087
- C5-H27: 1.093
- N7-H28: 1.012
- N7-H29: 1.013
- N8-H30: 1.011
- C14-H31: 1.075
- N16-H32: 1.006
- C17-H33: 1.092
- C17-H34: 1.089
- C18-H35: 1.097
- C18-H36: 1.089
- N19-H37: 1.009

angle: value (degrees)
- C1-S2-C3: 98.9
- S2-C3-C4: 107.1
- S2-C3-N19: 116.6
- C4-C3-N19: 112.5
- C3-C4-C5: 112.3
- C4-C5-C6: 113.4
- C5-C6-N7: 109.6
- C5-C6-N8: 104.0
- C5-C6-C17: 112.7
- N7-C6-N8: 111.7
- N7-C6-C17: 109.3
- N8-C6-C17: 109.5
- C6-N8-S9: 125.8
- N8-S9-O10: 108.6

OCC/C=C/C=N\CCO:

bond: length (Å)
- O1-C2: 1.414
- C2-C3: 1.527
- C3-C4: 1.493
- C4=C5: 1.341
- C5-C6: 1.462
- C6=N7: 1.275
- N7-C8: 1.459
- C8-C9: 1.516
- C9-O10: 1.412
- O1-H11: 0.960
- C2-H12: 1.087
- C2-H13: 1.095
- C3-H14: 1.092
- C3-H15: 1.090
- C4-H16: 1.087
- C5-H17: 1.083
- C6-H18: 1.089
- C8-H19: 1.093
- C8-H20: 1.094
- C9-H21: 1.094
- C9-H22: 1.088
- O10-H23: 0.963

angle: value (degrees)
- O1-C2-C3: 112.2
- C2-C3-C4: 110.9
- C3-C4-C5: 124.8
- C4-C5-C6: 121.2
- C5-C6-N7: 127.8
- C6-N7-C8: 119.3
- N7-C8-C9: 107.7
- C8-C9-O10: 110.8